Computed conformers (gas phase, atoms numbered as in the SMILES, hydrogens last, ±0.1 kcal/mol)

C(=C/c1ccco1)/OCc1cccs1

| conformer | shape | relative energy (kcal/mol) |
| --- | --- | --- |
| 1 | C1-C2-C3-C4 0°; C2-C1-O8-C9 -170°; C1-O8-C9-C10 68°; O8-C9-C10-C11 -122° | 0.00 |
| 2 | C1-C2-C3-C4 1°; C2-C1-O8-C9 -180°; C1-O8-C9-C10 -64°; O8-C9-C10-C11 119° | 0.01 |
| 3 | C1-C2-C3-C4 1°; C2-C1-O8-C9 -176°; C1-O8-C9-C10 -179°; O8-C9-C10-C11 116° | 0.60 |
| 4 | C1-C2-C3-C4 -5°; C2-C1-O8-C9 -162°; C1-O8-C9-C10 69°; O8-C9-C10-C11 33° | 0.60 |
| 5 | C1-C2-C3-C4 0°; C2-C1-O8-C9 -176°; C1-O8-C9-C10 -64°; O8-C9-C10-C11 -56° | 0.73 |

C(=C\c1ccco1)/OCc1cccs1

| conformer | shape | relative energy (kcal/mol) |
| --- | --- | --- |
| 1 | C1-C2-C3-C4 -177°; C2-C1-O8-C9 1°; C1-O8-C9-C10 -72°; O8-C9-C10-C11 140° | 0.00 |
| 2 | C1-C2-C3-C4 -179°; C2-C1-O8-C9 2°; C1-O8-C9-C10 -74°; O8-C9-C10-C11 -34° | 0.39 |
| 3 | C1-C2-C3-C4 -179°; C2-C1-O8-C9 -172°; C1-O8-C9-C10 67°; O8-C9-C10-C11 -117° | 0.62 |
| 4 | C1-C2-C3-C4 -179°; C2-C1-O8-C9 1°; C1-O8-C9-C10 179°; O8-C9-C10-C11 -33° | 0.86 |